Computed electron affinities of radicals (gas phase, 298.15 K, ±2 kJ/mol)

| radical | anion | electron affinity (kJ/mol) |
| --- | --- | --- |
| CO[SiH2][NH] | CO[SiH2][NH-] | 221 |
| C[Si](C)(C)[C]1C(=O)NC1C1CO1 | C[Si](C)(C)[C-]1C(=O)NC1C1CO1 | 221 |
| CC(C)c1cc(C[O])cc(-c2ccccc2)n1 | CC(C)c1cc(C[O-])cc(-c2ccccc2)n1 | 238 |
| C#CCCC([O])C(O)O | C#CCCC([O-])C(O)O | 282 |
| C#CCCC(O)C([O])O | C#CCCC(O)C([O-])O | 291 |
| [O]N=CC(Cl)(CC(C=O)c1ccnnn1)n1ccnn1 | O=CC(CC(Cl)(C=N[O-])n1ccnn1)c1ccnnn1 | 291 |
| C[Si](C)(C)C1C(=O)[N]C1C1CO1 | C[Si](C)(C)C1C(=O)[N-]C1C1CO1 | 295 |
| COC(=O)[CH]C(=O)C=CCF | COC(=O)[CH-]C(=O)C=CCF | 297 |
| CSCNS(=O)(=O)[CH]C#N | CSCNS(=O)(=O)[CH-]C#N | 311 |
| O=C[C](CC(Cl)(C=NO)n1ccnn1)c1ccnnn1 | O=C[C-](CC(Cl)(C=NO)n1ccnn1)c1ccnnn1 | 321 |
| [C]#CCCC(O)C(O)O | [C-]#CCCC(O)C(O)O | 334 |
| CSC[N]S(=O)(=O)CC#N | CSC[N-]S(=O)(=O)CC#N | 372 |